## Conformers, computed (gas phase, atoms numbered as in the SMILES, hydrogens last, from a machine-learned potential, ±0.4 kJ/mol)

### C#C/C=C(/C1CC1)S(C)(=O)=O

| conformer | shape | energy above the lowest (kJ/mol) |
| --- | --- | --- |
| 1 | C3-C4-C5-C6 -15°; C3-C4-S8-C9 72° | 0.0 |
| 2 | C3-C4-C5-C6 -22°; C3-C4-S8-C9 -62° | 0.1 |
| 3 | C3-C4-C5-C6 -144°; C3-C4-S8-C9 70° | 3.6 |
| 4 | C3-C4-C5-C6 40°; C3-C4-S8-C9 140° | 7.2 |

### C#C/C=C(\C1CC1)S(C)(=O)=O

| conformer | shape | energy above the lowest (kJ/mol) |
| --- | --- | --- |
| 1 | C3-C4-C5-C6 27°; C3-C4-S8-C9 -115° | 0.0 |
| 2 | C3-C4-C5-C6 -129°; C3-C4-S8-C9 -125° | 0.8 |
| 3 | C3-C4-C5-C6 30°; C3-C4-S8-C9 109° | 1.6 |

### C#C/C=C(\C1CC1)[Si](C)(C)C

| conformer | shape | energy above the lowest (kJ/mol) |
| --- | --- | --- |
| 1 | C3-C4-C5-C6 -115°; C3-C4-Si8-C9 -5° | 0.0 |
| 2 | C3-C4-C5-C6 -36°; C3-C4-Si8-C9 0° | 0.1 |

### C#C/C=C(/F)C1CC1

| conformer | shape | energy above the lowest (kJ/mol) |
| --- | --- | --- |
| 1 | C3-C4-C6-C7 35° | 0.0 |
| 2 | C3-C4-C6-C7 -78° | 2.5 |